## Enthalpies of homolysis, computed (isolated molecules, 298.15 K, machine-learned potential, ±0.6 kcal/mol)

### NNc1ncc(CO)c(S(N)(=O)=O)c1NC(=O)c1ccccc1

bond: radicals formed | enthalpy of homolysis (kcal/mol)
N-N: amino radical, [NH2] + [NH]c1ncc(CO)c(S(N)(=O)=O)c1NC(=O)c1ccccc1 | 55.8
N-H: N[N]c1ncc(CO)c(S(N)(=O)=O)c1NC(=O)c1ccccc1 + hydrogen atom, [H] | 73.3
C-N: [NH]c1c(NN)ncc(CO)c1S(N)(=O)=O + O=[C]c1ccccc1 | 78.8
N-S: NNc1ncc(CO)c([S](=O)=O)c1NC(=O)c1ccccc1 + amino radical, [NH2] | 81.1
N-H: [NH]Nc1ncc(CO)c(S(N)(=O)=O)c1NC(=O)c1ccccc1 + hydrogen atom, [H] | 81.9
C-O: [CH2]c1cnc(NN)c(NC(=O)c2ccccc2)c1S(N)(=O)=O + hydroxyl radical, [OH] | 84.6
C-N: [NH]N + NS(=O)(=O)c1c(NC(=O)c2ccccc2)[c]ncc1CO | 86.6
C-S: NNc1ncc(CO)[c]c1NC(=O)c1ccccc1 + N[S](=O)=O | 86.7
C-H: NNc1ncc([CH]O)c(S(N)(=O)=O)c1NC(=O)c1ccccc1 + hydrogen atom, [H] | 87.6
N-H: NNc1ncc(CO)c(S(N)(=O)=O)c1[N]C(=O)c1ccccc1 + hydrogen atom, [H] | 90.7
C-C: NNc1nc[c]c(S(N)(=O)=O)c1NC(=O)c1ccccc1 + [CH2]O | 102.8
C-C: NNc1ncc(CO)c(S(N)(=O)=O)c1N[C]=O + phenyl radical, [c]1ccccc1 | 104.5
O-H: NNc1ncc(C[O])c(S(N)(=O)=O)c1NC(=O)c1ccccc1 + hydrogen atom, [H] | 106.0
C-H: NNc1n[c]c(CO)c(S(N)(=O)=O)c1NC(=O)c1ccccc1 + hydrogen atom, [H] | 108.1
N-H: [NH]S(=O)(=O)c1c(CO)cnc(NN)c1NC(=O)c1ccccc1 + hydrogen atom, [H] | 110.3
C-N: NNc1[c]c(S(N)(=O)=O)c(CO)cn1 + [NH]C(=O)c1ccccc1 | 110.8
C-H: NNc1ncc(CO)c(S(N)(=O)=O)c1NC(=O)c1[c]cccc1 + hydrogen atom, [H] | 111.1
C-H: NNc1ncc(CO)c(S(N)(=O)=O)c1NC(=O)c1cc[c]cc1 + hydrogen atom, [H] | 112.9
C-H: NNc1ncc(CO)c(S(N)(=O)=O)c1NC(=O)c1c[c]ccc1 + hydrogen atom, [H] | 113.1

### O=C1NC(=O)C(C2CO2)N1

C-C: O=C1[CH]NC(=O)N1 + [CH]1CO1 | 82.1
C-H: O=C1N[C](C2CO2)C(=O)N1 + hydrogen atom, [H] | 82.5
C-H: O=C1NC(=O)C([C]2CO2)N1 + hydrogen atom, [H] | 103.9
C-H: O=C1NC(=O)C(C2[CH]O2)N1 + hydrogen atom, [H] | 104.8
N-H: O=C1[N]C(C2CO2)C(=O)N1 + hydrogen atom, [H] | 108.4
N-H: O=C1[N]C(=O)C(C2CO2)N1 + hydrogen atom, [H] | 120.1